## Electron affinities of radicals (calculated, isolated molecules, 298.15 K, ±0.02 eV)

radical                    anion                       electron affinity (eV)
[C]#CC=CN(C)CC#C           [C-]#CC=CN(C)CC#C           2.531
[C]#CCN(C)C=CC#C           [C-]#CCN(C)C=CC#C           3.382
[C]#CC=CN(C)CCCl           [C-]#CC=CN(C)CCCl           2.527
[C]#CCCN(C)C=CC(C)=O       [C-]#CCCN(C)C=CC(C)=O       3.390
C#CCCN(C)C=CC([CH2])=O     C#CCCN(C)C=CC([CH2-])=O     1.790
[C]#CCN(C)C=C              [C-]#CCN(C)C=C              3.109
[C]#CCN(C)C=CC1CC1         [C-]#CCN(C)C=CC1CC1         3.087
[C]#CCN(C)C=COc1ccccc1     [C-]#CCN(C)C=COc1ccccc1     3.340
[C]#CCN(C)C=Cc1ccc(F)cc1   [C-]#CCN(C)C=Cc1ccc(F)cc1   3.306
[C]#CCN(C)C=Cc1ccc(OC)cc1  [C-]#CCN(C)C=Cc1ccc(OC)cc1  3.194
C=CC=CN(C)C[CH]C(C)=O      C=CC=CN(C)C[CH-]C(C)=O      2.292
[CH2]C(=O)CCN(C)C=CC=C     C=CC=CN(C)CCC([CH2-])=O     2.236